## Proton affinities (calculated, gas phase, 298.15 K, from a machine-learned potential, ±0.5 kcal/mol)

### Cc1cc2cccc(O)c2[nH]1

ion formed	atom	proton affinity (kcal/mol)
Cc1cc2cccc([OH2+])c2[nH]1	O	180.5

### CC#Cc1ccc(CC#N)[nH]1

ion formed	atom	proton affinity (kcal/mol)
CC#Cc1ccc(CC#[NH+])[nH]1	N	191.1

### CC(=O)Nc1cccc(-c2ccccc2)c1CN

ion formed	atom	proton affinity (kcal/mol)
CC(=O)Nc1cccc(-c2ccccc2)c1C[NH3+]	N	238.6

### C#Cc1cc(O)cc(Br)c1

ion formed	atom	proton affinity (kcal/mol)
C#Cc1cc([OH2+])cc(Br)c1	O	172.2